Bond dissociation enthalpies (computed, isolated molecules, 298.15 K, machine-learned potential, ±3 kJ/mol)

COC(=O)Cc1cnccc1Nc1ccnnc1

{"bond": "C-O", "radicals_formed": "[CH3] + [O]C(=O)Cc1cnccc1Nc1ccnnc1", "bond_dissociation_enthalpy_kj_per_mol": 382}
{"bond": "C-O", "radicals_formed": "C[O] + O=[C]Cc1cnccc1Nc1ccnnc1", "bond_dissociation_enthalpy_kj_per_mol": 432}
{"bond": "C-C", "radicals_formed": "CO[C]=O + [CH2]c1cnccc1Nc1ccnnc1", "bond_dissociation_enthalpy_kj_per_mol": 355}
{"bond": "C-C", "radicals_formed": "[CH2]C(=O)OC + [c]1cnccc1Nc1ccnnc1", "bond_dissociation_enthalpy_kj_per_mol": 425}
{"bond": "C-N", "radicals_formed": "COC(=O)Cc1[c]ccnc1 + [NH]c1ccnnc1", "bond_dissociation_enthalpy_kj_per_mol": 412}
{"bond": "C-N", "radicals_formed": "COC(=O)Cc1cnccc1[NH] + [c]1ccnnc1", "bond_dissociation_enthalpy_kj_per_mol": 400}
{"bond": "C-H", "radicals_formed": "[CH2]OC(=O)Cc1cnccc1Nc1ccnnc1 + [H]", "bond_dissociation_enthalpy_kj_per_mol": 420}
{"bond": "C-H", "radicals_formed": "COC(=O)[CH]c1cnccc1Nc1ccnnc1 + [H]", "bond_dissociation_enthalpy_kj_per_mol": 359}
{"bond": "C-H", "radicals_formed": "COC(=O)Cc1[c]nccc1Nc1ccnnc1 + [H]", "bond_dissociation_enthalpy_kj_per_mol": 449}
{"bond": "C-H", "radicals_formed": "COC(=O)Cc1cn[c]cc1Nc1ccnnc1 + [H]", "bond_dissociation_enthalpy_kj_per_mol": 451}
{"bond": "C-H", "radicals_formed": "COC(=O)Cc1cnc[c]c1Nc1ccnnc1 + [H]", "bond_dissociation_enthalpy_kj_per_mol": 469}
{"bond": "N-H", "radicals_formed": "COC(=O)Cc1cnccc1[N]c1ccnnc1 + [H]", "bond_dissociation_enthalpy_kj_per_mol": 387}
{"bond": "C-H", "radicals_formed": "COC(=O)Cc1cnccc1Nc1[c]cnnc1 + [H]", "bond_dissociation_enthalpy_kj_per_mol": 463}
{"bond": "C-H", "radicals_formed": "COC(=O)Cc1cnccc1Nc1c[c]nnc1 + [H]", "bond_dissociation_enthalpy_kj_per_mol": 454}
{"bond": "C-H", "radicals_formed": "COC(=O)Cc1cnccc1Nc1[c]nncc1 + [H]", "bond_dissociation_enthalpy_kj_per_mol": 447}

COC(=O)Cc1cnnc(B(O)O)n1

{"bond": "C-O", "radicals_formed": "[CH3] + [O]C(=O)Cc1cnnc(B(O)O)n1", "bond_dissociation_enthalpy_kj_per_mol": 376}
{"bond": "C-O", "radicals_formed": "C[O] + O=[C]Cc1cnnc(B(O)O)n1", "bond_dissociation_enthalpy_kj_per_mol": 423}
{"bond": "C-C", "radicals_formed": "CO[C]=O + [CH2]c1cnnc(B(O)O)n1", "bond_dissociation_enthalpy_kj_per_mol": 342}
{"bond": "C-C", "radicals_formed": "[CH2]C(=O)OC + OB(O)c1n[c]cnn1", "bond_dissociation_enthalpy_kj_per_mol": 392}
{"bond": "C-B", "radicals_formed": "COC(=O)Cc1cnn[c]n1 + O[B]O", "bond_dissociation_enthalpy_kj_per_mol": 489}
{"bond": "B-O", "radicals_formed": "COC(=O)Cc1cnnc([B]O)n1 + [OH]", "bond_dissociation_enthalpy_kj_per_mol": 645}
{"bond": "C-H", "radicals_formed": "[CH2]OC(=O)Cc1cnnc(B(O)O)n1 + [H]", "bond_dissociation_enthalpy_kj_per_mol": 419}
{"bond": "C-H", "radicals_formed": "COC(=O)[CH]c1cnnc(B(O)O)n1 + [H]", "bond_dissociation_enthalpy_kj_per_mol": 368}
{"bond": "C-H", "radicals_formed": "COC(=O)Cc1[c]nnc(B(O)O)n1 + [H]", "bond_dissociation_enthalpy_kj_per_mol": 455}
{"bond": "O-H", "radicals_formed": "COC(=O)Cc1cnnc(B([O])O)n1 + [H]", "bond_dissociation_enthalpy_kj_per_mol": 499}